## Computed isomers of C10H12N2O (gas phase, 298.15 K, machine-learned potential, ±1 kJ/mol)

isomer,ΔH relative to the lowest isomer listed (kJ/mol)
NC(=O)[C@H]1C[N@]1Cc1ccccc1,0
NC(=O)[C@H]1C[N@@]1Cc1ccccc1,11